## Acidities of CSc1cccc(C(=O)O)n1 (computed, isolated molecules, 298.15 K, ±2 kJ/mol)

| ion formed | atom | deprotonation enthalpy (kJ/mol) |
| --- | --- | --- |
| CSc1cccc(C(=O)[O-])n1 | O | 1427.7 |